Heats of reaction, computed (isolated molecules, 298.15 K, machine-learned potential, ±0.6 kcal/mol):

reaction: type, ΔH (kcal/mol), ΔG (kcal/mol)
- CSCC(O)CCO -> C=CC(O)CSC + O (water): loss of water, 10.9, 0.3
- CSCC(O)CCO -> CSCC=CCO + O (water): loss of water, 12.3, 0.7
- CSCC(O)CCO -> CSCC(O)CC=O + [H][H] (hydrogen): loss of hydrogen from the alcohol, 17.1, 8.7
- CSCC(O)CCO + ClCl (chlorine) -> CSCC(O)C(Cl)CO + Cl (hydrogen chloride): chlorination of a saturated carbon, -30.1, -28.8
- CSCC(O)CCO + C (methane) -> CCO (ethanol) + CSCC(C)O: exchange of groups with methane, 3.1, 1.1
- CSCC(O)CCO -> CSCC(=O)CCO + [H][H] (hydrogen): loss of hydrogen from the alcohol, 13.7, 5.2
- CSCC(O)CCO + C (methane) -> CCSC + OCCCO: exchange of groups with methane, 8.0, 5.9
- CSCC(O)CCO + OO (hydrogen peroxide) -> CS(=O)CC(O)CCO + O (water): oxidation of the sulfur atom with hydrogen peroxide, -54.9, -52.3
- CSCC(O)CF -> CSCC(=O)CF + [H][H] (hydrogen): loss of hydrogen from the alcohol, 17.7, 8.7
- CSCC(O)CF -> CSC=CCF + O (water): loss of water, 11.8, 0.1
- CSCC(O)CF + ClCl (chlorine) -> CSC(Cl)C(O)CF + Cl (hydrogen chloride): chlorination of a saturated carbon, -27.3, -26.6
- CSCC(O)CF + C (methane) -> CCF + CSCCO: exchange of groups with methane, 5.2, 3.1
- CSCC(O)CF + C (methane) -> CF (fluoromethane) + CSCC(C)O: exchange of groups with methane, 4.5, 3.3
- CSCC(O)CF -> CSCC=CF + O (water): loss of water, 10.9, -0.5
- CSCC(O)CF + OO (hydrogen peroxide) -> CS(=O)CC(O)CF + O (water): oxidation of the sulfur atom with hydrogen peroxide, -53.9, -51.9
- CSCC(O)CF + ClCl (chlorine) -> CSCC(O)C(F)Cl + Cl (hydrogen chloride): chlorination of a saturated carbon, -30.2, -29.2
- CSCC(O)CN(C)C -> CSCC=CN(C)C + O (water): loss of water, 7.2, -4.7
- CSCC(O)CN(C)C -> CSC=CCN(C)C + O (water): loss of water, 11.7, -0.2
- CSCC(O)CN(C)C + ClCl (chlorine) -> CN(C)CC(O)CSCCl + Cl (hydrogen chloride): chlorination of a saturated carbon, -27.4, -26.5
- CSCC(O)CN(C)C + ClCl (chlorine) -> CSC(Cl)C(O)CN(C)C + Cl (hydrogen chloride): chlorination of a saturated carbon, -28.6, -28.0
- CSCC(O)CN(C)C + C (methane) -> CCSC + CN(C)CCO: exchange of groups with methane, 7.3, 4.6
- CSCC(O)CN(C)C + OO (hydrogen peroxide) -> CN(C)CC(O)CS(C)=O + O (water): oxidation of the sulfur atom with hydrogen peroxide, -53.3, -51.6
- CSCC(O)CN(C)C + C (methane) -> CN(C)C (trimethylamine) + CSCC(C)O: exchange of groups with methane, 3.9, 2.2
- CSCC(O)CN(C)C -> CSCC(=O)CN(C)C + [H][H] (hydrogen): loss of hydrogen from the alcohol, 16.3, 7.1
- CSCC(O)CS + ClCl (chlorine) -> CSCC(O)(Cl)CS + Cl (hydrogen chloride): chlorination of a saturated carbon, -35.5, -34.2
- CSCC(O)CS + C (methane) -> CS (methanethiol) + CSCC(C)O: exchange of groups with methane, 3.7, 1.6
- CSCC(O)CS + ClCl (chlorine) -> OC(CS)CSCCl + Cl (hydrogen chloride): chlorination of a saturated carbon, -27.0, -26.0
- CSCC(O)CS -> CSCC=CS + O (water): loss of water, 11.1, -0.7
- CSCC(O)CS -> CSC=CCS + O (water): loss of water, 11.8, 0.0
- CSCC(O)CS + OO (hydrogen peroxide) -> CS(=O)CC(O)CS + O (water): oxidation of the sulfur atom with hydrogen peroxide, -53.8, -51.6
- CSCC(O)CS + C (methane) -> CC(O)CS + CSC (dimethyl sulfide): exchange of groups with methane, 3.5, 1.9
- CSCC(O)CS -> CSCC(=O)CS + [H][H] (hydrogen): loss of hydrogen from the alcohol, 16.2, 7.1
- CSCC(O)CSC + C (methane) -> CCSC + CSCCO: exchange of groups with methane, 7.1, 4.6
- CSCC(O)CSC + ClCl (chlorine) -> CSCC(O)(Cl)CSC + Cl (hydrogen chloride): chlorination of a saturated carbon, -35.3, -34.0
- CSCC(O)CSC + ClCl (chlorine) -> CSCC(O)CSCCl + Cl (hydrogen chloride): chlorination of a saturated carbon, -27.1, -25.9
- CSCC(O)CSC + OO (hydrogen peroxide) -> CSCC(O)CS(C)=O + O (water): oxidation of the sulfur atom with hydrogen peroxide, -53.1, -50.9
- CSCC(O)CSC -> CSC=CCSC + O (water): loss of water, 10.3, -1.1
- CSCC(O)CSC + C (methane) -> CSC (dimethyl sulfide) + CSCC(C)O: exchange of groups with methane, 3.0, 1.2
- CSCC(O)CSC -> CSCC(=O)CSC + [H][H] (hydrogen): loss of hydrogen from the alcohol, 14.6, 6.0
- CSCC(O)C[N+](=O)[O-] + ClCl (chlorine) -> O=[N+]([O-])CC(O)CSCCl + Cl (hydrogen chloride): chlorination of a saturated carbon, -26.9, -25.8
- CSCC(O)C[N+](=O)[O-] -> CSCC=C[N+](=O)[O-] + O (water): loss of water, 12.1, 0.3
- CSCC(O)C[N+](=O)[O-] + OO (hydrogen peroxide) -> CS(=O)CC(O)C[N+](=O)[O-] + O (water): oxidation of the sulfur atom with hydrogen peroxide, -53.4, -51.5
- CSCC(O)C[N+](=O)[O-] + ClCl (chlorine) -> CSC(Cl)C(O)C[N+](=O)[O-] + Cl (hydrogen chloride): chlorination of a saturated carbon, -27.4, -26.9
- CSCC(O)C[N+](=O)[O-] -> CSC=CC[N+](=O)[O-] + O (water): loss of water, 11.6, -0.5
- CSCC(O)C[N+](=O)[O-] + C (methane) -> CC[N+](=O)[O-] + CSCCO: exchange of groups with methane, 5.5, 2.6
- CSCC(O)C[N+](=O)[O-] + 3 [H][H] (hydrogen) -> CSCC(O)CN + 2 O (water): reduction of the nitro group with hydrogen, -104.5, -101.1
- CSCC(O)C[N+](=O)[O-] -> CSCC(=O)C[N+](=O)[O-] + [H][H] (hydrogen): loss of hydrogen from the alcohol, 19.4, 10.0